Reaction enthalpies from bond strengths, calculated (gas phase, 298.15 K, bond dissociation enthalpies in kcal/mol, machine-learned potential, ±0.6 kcal/mol)

CC(C)C1CCCC(c2ccccc2)C1 + C (methane) → Cc1ccccc1 (toluene) + CC(C)C1CCCCC1 (isopropylcyclohexane): ΔH 4.9 kcal/mol
  broken: C-C in CC(C)C1CCCC(c2ccccc2)C1 101.9, C-H in C (methane) 104.7
  formed: C-C in Cc1ccccc1 (toluene) 103.0, C-H in CC(C)C1CCCCC1 (isopropylcyclohexane) 98.7

CSCCCC[N+](=O)[O-] + [H][H] (hydrogen) → CCCCSC + O=[NH+][O-]: ΔH -4.7 kcal/mol
  broken: C-N in CSCCCC[N+](=O)[O-] 63.0, H-H in [H][H] (hydrogen) 104.1
  formed: C-H in CCCCSC 101.4, N-H in O=[NH+][O-] 70.4

N#CC=CC=Cc1ccco1 + N (ammonia) → N#CC=CC=CN + c1ccoc1 (furan): ΔH 9.9 kcal/mol
  broken: C-C in N#CC=CC=Cc1ccco1 129.0, N-H in N (ammonia) 107.2
  formed: C-N in N#CC=CC=CN 106.4, C-H in c1ccoc1 (furan) 119.9

CC(O)=Cc1ccc(C(F)(F)F)cc1 + S (hydrogen sulfide) → CS (methanethiol) + OC=Cc1ccc(C(F)(F)F)cc1: ΔH 10.4 kcal/mol
  broken: C-C in CC(O)=Cc1ccc(C(F)(F)F)cc1 102.7, S-H in S (hydrogen sulfide) 90.9
  formed: C-S in CS (methanethiol) 74.4, C-H in OC=Cc1ccc(C(F)(F)F)cc1 108.8